# Isomers (calculated, isolated molecules, 298.15 K)

## C7H8F3NO2 (±0.2 kcal/mol)

| isomer | ΔH relative to the lowest isomer listed (kcal/mol) |
| --- | --- |
| C=C(C)/C=N\OC(=O)CC(F)(F)F | 3.7 |
| C=C(C)/C=N/OC(=O)CC(F)(F)F | 0.0 |

## C9H11F3O2 (±0.2 kcal/mol)

| isomer | ΔH relative to the lowest isomer listed (kcal/mol) |
| --- | --- |
| O=C[C@H](/C=C/OC(F)(F)F)C1CCC1 | 0.6 |
| O=C[C@H](/C=C\OC(F)(F)F)C1CCC1 | 0.0 |

## C12H18F2N4O (±0.3 kcal/mol)

| isomer | ΔH relative to the lowest isomer listed (kcal/mol) |
| --- | --- |
| C[C@H](c1nnno1)[C@H]1CNC[C@@]2(C(F)F)CCC[C@H]12 | 3.6 |
| C[C@H](c1nnno1)[C@H]1CNC[C@]2(C(F)F)CCC[C@H]12 | 1.5 |
| C[C@H](c1nnno1)[C@H]1CNC[C@@]2(C(F)F)CCC[C@@H]12 | 0.0 |
| C[C@H](c1nnno1)[C@@H]1CNC[C@]2(C(F)F)CCC[C@H]12 | 0.0 |

## C9H12FNO2 (±0.6 kcal/mol)

| isomer | ΔH relative to the lowest isomer listed (kcal/mol) |
| --- | --- |
| CCOc1ccc(F)c(OCN)c1 | 18.2 |
| COCc1cnc(F)c(CCO)c1 | 15.6 |
| CCOc1ccc([C@H](N)F)cc1O | 0.0 |

## C3H3Cl2NO (±0.17 kcal/mol)

| isomer | ΔH relative to the lowest isomer listed (kcal/mol) |
| --- | --- |
| O=C(CCl)/N=C/Cl | 1.1 |
| O=C(CCl)/N=C\Cl | 0.0 |

## C6H14N2O2 (±0.5 kcal/mol)

| isomer | ΔH relative to the lowest isomer listed (kcal/mol) |
| --- | --- |
| CN(CC(C)(C)C)[N+](=O)[O-] | 88.9 |
| COCCN(C=O)CCN | 31.7 |
| CCCNC(=O)NCOC | 12.8 |
| CCCNC(=O)NCCO | 5.8 |
| CC(C)CNC(=O)NCO | 0.0 |

## C9H10F2 (±0.2 kcal/mol)

| isomer | ΔH relative to the lowest isomer listed (kcal/mol) |
| --- | --- |
| C#C[C@H]1CCC=C[C@H]1C(F)F | 0.2 |
| C#C[C@H]1CCC=C[C@@H]1C(F)F | 0.0 |

## C17H26FNO4S (±1 kcal/mol)

| isomer | ΔH relative to the lowest isomer listed (kcal/mol) |
| --- | --- |
| C[C@H](Oc1ccc(F)cn1)S(=O)(=O)[C@H]1CCCCC[C@H](CCO)C1 | 9.7 |
| CC(=O)[C@H]1CCC[C@H](F)[C@@H]1N(C=O)S(=O)(=O)[C@H]1CCC[C@H]2CC[C@@H]21 | 0.0 |